## Calculated enthalpies of homolysis (gas phase, 298.15 K, some bonds left out, ±0.4 kcal/mol)

### NCOCF

bond: radicals formed | enthalpy of homolysis (kcal/mol)
C-O: [CH2]N + [O]CF | 82.6
C-N: amino radical ([NH2]) + [CH2]OCF | 90.2
C-O: NC[O] + [CH2]F | 93.9
C-H: N[CH]OCF + hydrogen atom ([H]) | 96.9
C-H: NCO[CH]F + hydrogen atom ([H]) | 98.7
N-H: [NH]COCF + hydrogen atom ([H]) | 102.6
C-F: [CH2]OCN + fluorine atom ([F]) | 115.8

### OOC1CCCC1

O-O: hydroxyl radical ([OH]) + [O]C1CCCC1 | 44.2
C-O: [O]O + [CH]1CCCC1 | 69.6
O-H: [O]OC1CCCC1 + hydrogen atom ([H]) | 84.6
C-H: OOC1C[CH]CC1 + hydrogen atom ([H]) | 96.7
C-H: OOC1[CH]CCC1 + hydrogen atom ([H]) | 97.0

### O=C(CBr)NCCl

C-Br: [CH2]C(=O)NCCl + bromine atom ([Br]) | 67.2
C-Cl: [CH2]NC(=O)CBr + chlorine atom ([Cl]) | 77.5
C-C: O=[C]NCCl + [CH2]Br | 87.2
C-H: O=C([CH]Br)NCCl + hydrogen atom ([H]) | 93.8
C-H: O=C(CBr)N[CH]Cl + hydrogen atom ([H]) | 94.7
C-N: O=[C]CBr + [NH]CCl | 96.3
C-N: [NH]C(=O)CBr + [CH2]Cl | 96.4
N-H: O=C(CBr)[N]CCl + hydrogen atom ([H]) | 111.6

### NC1CNCCCO1

C-H: NC1CN[CH]CCO1 + hydrogen atom ([H]) | 90.1
C-N: amino radical ([NH2]) + [CH]1CNCCCO1 | 90.6
C-H: NC1[CH]NCCCO1 + hydrogen atom ([H]) | 91.9
C-H: N[C]1CNCCCO1 + hydrogen atom ([H]) | 93.5
C-H: NC1CNCC[CH]O1 + hydrogen atom ([H]) | 94.0
N-H: NC1C[N]CCCO1 + hydrogen atom ([H]) | 94.6
C-H: NC1CNC[CH]CO1 + hydrogen atom ([H]) | 96.7
N-H: [NH]C1CNCCCO1 + hydrogen atom ([H]) | 101.7

### C#CC=CCF

C-H: C#CC=C[CH]F + hydrogen atom ([H]) | 80.1
C-F: C#CC=C[CH2] + fluorine atom ([F]) | 92.8
C-H: C#C[C]=CCF + hydrogen atom ([H]) | 102.3
C-C: [CH]=CC#C + [CH2]F | 104.2
C-H: C#CC=[C]CF + hydrogen atom ([H]) | 111.9
C-H: [C]#CC=CCF + hydrogen atom ([H]) | 131.0
C-C: [C]#C + [CH]=CCF | 138.6

### CSCSCCl

C-S: C[S] + [CH2]SCCl | 68.4
C-S: [CH2]SC + [S]CCl | 69.2
C-S: CSC[S] + [CH2]Cl | 72.4
C-S: methyl radical ([CH3]) + [S]CSCCl | 75.3
C-Cl: [CH2]SCSC + chlorine atom ([Cl]) | 77.1
C-H: CS[CH]SCCl + hydrogen atom ([H]) | 91.4
C-H: [CH2]SCSCCl + hydrogen atom ([H]) | 94.8
C-H: CSCS[CH]Cl + hydrogen atom ([H]) | 94.9